# Bonds broken and formed (calculated, isolated molecules, 298.15 K, bond dissociation enthalpies in kJ/mol, ±2 kJ/mol)

CCc1cc2cccc(C(C)(C)C)c2[nH]1 + CCl (chloromethane) -> CCc1cc2cccc(C)c2[nH]1 + CC(C)(C)Cl: ΔH -33.4 kJ/mol
  broken: C-C in CCc1cc2cccc(C(C)(C)C)c2[nH]1 410.9, C-Cl in CCl (chloromethane) 349.7
  formed: C-C in CCc1cc2cccc(C)c2[nH]1 436.7, C-Cl in CC(C)(C)Cl 357.3

CSC=CC1CC1Br + Br (hydrogen bromide) -> BrC=CC1CC1Br + CS (methanethiol): ΔH 24.6 kJ/mol
  broken: C-S in CSC=CC1CC1Br 358.8, Br-H in Br (hydrogen bromide) 364.7
  formed: C-Br in BrC=CC1CC1Br 338.6, S-H in CS (methanethiol) 360.3